# Computed electron affinities of radicals (isolated molecules, 298.15 K, ±0.5 kcal/mol)

| radical | anion | electron affinity (kcal/mol) |
| --- | --- | --- |
| [O]C(=O)c1cnc(F)cn1 | O=C([O-])c1cnc(F)cn1 | 91.5 |